Electron affinities of radicals (calculated, gas phase, 298.15 K, ±2 kJ/mol):

{"radical": "CN(C)C1CN([NH])CCO1", "anion": "CN(C)C1CN([NH-])CCO1", "electron_affinity_kj_per_mol": 33}